Bond lengths and angles, computed (isolated molecules, atoms numbered as in the SMILES, hydrogens last)

C=C[C@@H](S)[C@@]1(S(=O)(=O)[C@H](NO)C(=O)O)C[C@]1(C)/C=N\O:

bond: length (Å)
- C1=C2: 1.331
- C2-C3: 1.500
- C3-S4: 1.835
- C3-C5: 1.527
- C5-S6: 1.781
- S6=O7: 1.443
- S6=O8: 1.433
- S6-C9: 1.862
- C9-N10: 1.435
- N10-O11: 1.414
- C9-C12: 1.518
- C12=O13: 1.202
- C12-O14: 1.334
- C5-C15: 1.521
- C15-C16: 1.493
- C16-C17: 1.520
- C16-C18: 1.492
- C18=N19: 1.275
- N19-O20: 1.403
- C16-C5: 1.530

angle: value (degrees)
- C1-C2-C3: 121.9
- C2-C3-S4: 111.3
- C2-C3-C5: 116.8
- S4-C3-C5: 112.7
- C3-C5-S6: 118.1
- C3-C5-C15: 118.0
- C3-C5-C16: 118.0
- S6-C5-C15: 110.2
- S6-C5-C16: 119.4
- C15-C5-C16: 58.6
- C5-S6-O7: 107.9
- C5-S6-O8: 108.2
- C5-S6-C9: 109.5
- O7-S6-O8: 118.6

O=S(=O)(N[C@@H](O)C(Cl)(Cl)Oc1nnno1)c1ccnnc1:

bond: length (Å)
- O1=S2: 1.431
- S2=O3: 1.421
- S2-N4: 1.639
- N4-C5: 1.441
- C5-O6: 1.393
- C5-C7: 1.541
- C7-Cl8: 1.764
- C7-Cl9: 1.758
- C7-O10: 1.414
- O10-C11: 1.319
- C11:N12: 1.299
- N12:N13: 1.374
- N13:N14: 1.246
- N14:O15: 1.437
- S2-C16: 1.761
- C16:C17: 1.374
- C17:C18: 1.396
- C18:N19: 1.328
- N19:N20: 1.335
- N20:C21: 1.327
- O15:C11: 1.314
- C21:C16: 1.396

angle: value (degrees)
- O1-S2-O3: 122.1
- O1-S2-N4: 108.8
- O1-S2-C16: 106.7
- O3-S2-N4: 106.3
- O3-S2-C16: 109.1
- N4-S2-C16: 101.9
- S2-N4-C5: 116.1
- N4-C5-O6: 114.6
- N4-C5-C7: 109.2
- O6-C5-C7: 106.8
- C5-C7-Cl8: 109.4
- C5-C7-Cl9: 110.8
- C5-C7-O10: 112.3
- Cl8-C7-Cl9: 110.3

C=C[C@@H]1C[C@@H](C(C)=O)CC[C@@H]1CN:

bond: length (Å)
- C1=C2: 1.333
- C2-C3: 1.502
- C3-C4: 1.536
- C4-C5: 1.534
- C5-C6: 1.517
- C6-C7: 1.511
- C6=O8: 1.212
- C5-C9: 1.521
- C9-C10: 1.524
- C10-C11: 1.527
- C11-C12: 1.522
- C12-N13: 1.463
- C11-C3: 1.539

angle: value (degrees)
- C1-C2-C3: 123.7
- C2-C3-C4: 111.5
- C2-C3-C11: 112.6
- C4-C3-C11: 110.0
- C3-C4-C5: 112.5
- C4-C5-C6: 110.2
- C4-C5-C9: 110.4
- C6-C5-C9: 112.0
- C5-C6-C7: 117.2
- C5-C6-O8: 121.8
- C7-C6-O8: 121.0
- C5-C9-C10: 111.0
- C9-C10-C11: 112.1
- C10-C11-C12: 110.6

C=C[C@@H]1C[C@H](C(C)=O)CC[C@H]1CN:

bond: length (Å)
- C1=C2: 1.332
- C2-C3: 1.498
- C3-C4: 1.532
- C4-C5: 1.522
- C5-C6: 1.516
- C6-C7: 1.508
- C6=O8: 1.212
- C5-C9: 1.534
- C9-C10: 1.522
- C10-C11: 1.527
- C11-C12: 1.526
- C12-N13: 1.465
- C11-C3: 1.537

angle: value (degrees)
- C1-C2-C3: 124.7
- C2-C3-C4: 109.5
- C2-C3-C11: 111.4
- C4-C3-C11: 110.5
- C3-C4-C5: 112.2
- C4-C5-C6: 112.1
- C4-C5-C9: 110.0
- C6-C5-C9: 108.7
- C5-C6-C7: 116.5
- C5-C6-O8: 121.8
- C7-C6-O8: 121.7
- C5-C9-C10: 110.4
- C9-C10-C11: 112.1
- C10-C11-C12: 111.0

CP(C)Oc1cc(CCO)c(C(=O)[C@@H](Cl)c2nnsn2)[nH]1:

bond: length (Å)
- C1-P2: 1.815
- P2-C3: 1.823
- P2-O4: 1.684
- O4-C5: 1.345
- C5:C6: 1.382
- C6:C7: 1.415
- C7-C8: 1.497
- C8-C9: 1.528
- C9-O10: 1.418
- C7:C11: 1.396
- C11-C12: 1.453
- C12=O13: 1.216
- C12-C14: 1.533
- C14-Cl15: 1.774
- C14-C16: 1.495
- C16:N17: 1.370
- N17:N18: 1.291
- N18:S19: 1.659
- S19:N20: 1.616
- C11:N21: 1.385
- N21:C5: 1.348
- N20:C16: 1.319

angle: value (degrees)
- C1-P2-C3: 99.7
- C1-P2-O4: 95.7
- C3-P2-O4: 99.1
- P2-O4-C5: 120.0
- O4-C5-C6: 126.9
- O4-C5-N21: 124.2
- C6-C5-N21: 108.9
- C5-C6-C7: 107.3
- C6-C7-C8: 123.1
- C6-C7-C11: 107.0
- C8-C7-C11: 129.7
- C7-C8-C9: 111.7
- C8-C9-O10: 112.3
- C7-C11-C12: 137.5

CCO[C@@H]1CCNCO1:

bond: length (Å)
- C1-C2: 1.508
- C2-O3: 1.421
- O3-C4: 1.401
- C4-C5: 1.519
- C5-C6: 1.525
- C6-N7: 1.463
- N7-C8: 1.432
- C8-O9: 1.432
- O9-C4: 1.411

angle: value (degrees)
- C1-C2-O3: 107.9
- C2-O3-C4: 113.1
- O3-C4-C5: 107.4
- O3-C4-O9: 112.1
- C5-C4-O9: 111.3
- C4-C5-C6: 110.1
- C5-C6-N7: 111.7
- C6-N7-C8: 110.3
- N7-C8-O9: 114.2
- C8-O9-C4: 112.2